Calculated acidities of CC(=O)C1CCN(CN)C1 (gas phase, 298.15 K, machine-learned potential, ±2 kJ/mol):

ion formed: atom; deprotonation enthalpy (kJ/mol)
[CH2-]C(=O)C1CCN(CN)C1: C; 1514.8
CC(=O)[C-]1CCN(CN)C1: C; 1519.4
CC(=O)C1CCN(C[NH-])C1: N; 1613.2